Electron affinities of radicals (computed, gas phase, 298.15 K, machine-learned potential, ±0.02 eV):

{"radical": "C[C](C)C(N)=O", "anion": "C[C-](C)C(N)=O", "electron_affinity_ev": 1.184}
{"radical": "[NH]C(CF)C[N+](=O)[O-]", "anion": "[NH-]C(CF)C[N+](=O)[O-]", "electron_affinity_ev": 1.863}
{"radical": "[CH2]C(=O)C(C)(C)CS", "anion": "[CH2-]C(=O)C(C)(C)CS", "electron_affinity_ev": 2.159}
{"radical": "[O]CN1CCC(Cl)C1", "anion": "[O-]CN1CCC(Cl)C1", "electron_affinity_ev": 2.346}
{"radical": "CC(=O)C(C)(C)C[S]", "anion": "CC(=O)C(C)(C)C[S-]", "electron_affinity_ev": 2.391}
{"radical": "N#CN1CCC([O])C1", "anion": "N#CN1CCC([O-])C1", "electron_affinity_ev": 2.664}
{"radical": "CC(C)C([NH])=O", "anion": "CC(C)C([NH-])=O", "electron_affinity_ev": 2.824}